## Enthalpies of homolysis, computed (isolated molecules, 298.15 K, ±0.03 eV)

### NNC1SCOC1C=O

bond: radicals formed; enthalpy of homolysis (eV)
C-H: NNC1S[CH]OC1C=O + [H]; 4.022
C-H: NN[C]1SCOC1C=O + [H]; 3.917
C-H: NNC1SCOC1[C]=O + [H]; 3.858
N-H: [NH]NC1SCOC1C=O + [H]; 3.614
C-H: NNC1SCO[C]1C=O + [H]; 3.510
N-H: N[N]C1SCOC1C=O + [H]; 3.469
C-C: NNC1[CH]OCS1 + [CH]=O; 3.341
N-N: [NH2] + [NH]C1SCOC1C=O; 2.889
C-N: [NH]N + O=CC1[CH]SCO1; 2.681

### NNC1c2nn[nH]c2CCC(OC(F)(F)F)C1NO

C-F: NNC1c2nn[nH]c2CCC(O[C](F)F)C1NO + [F]; 5.640
C-O: NNC1c2nn[nH]c2CCC([O])C1NO + F[C](F)F; 4.569
N-H: NNC1C2=C(CCC(OC(F)(F)F)C1NO)[N]N=N2 + [H]; 4.527
C-H: NNC1c2nn[nH]c2CC[C](OC(F)(F)F)C1NO + [H]; 4.394
C-H: NNC1c2nn[nH]c2C[CH]C(OC(F)(F)F)C1NO + [H]; 4.368
C-O: NNC1c2nn[nH]c2CC[CH]C1NO + [O]C(F)(F)F; 4.232
C-H: NNC1[C](NO)C(OC(F)(F)F)CCc2[nH]nnc21 + [H]; 4.130
C-H: NNC1c2nn[nH]c2[CH]CC(OC(F)(F)F)C1NO + [H]; 3.954
C-H: NN[C]1c2nn[nH]c2CCC(OC(F)(F)F)C1NO + [H]; 3.737
N-H: [NH]NC1c2nn[nH]c2CCC(OC(F)(F)F)C1NO + [H]; 3.517
N-H: NNC1c2nn[nH]c2CCC(OC(F)(F)F)C1[N]O + [H]; 3.495
N-H: N[N]C1c2nn[nH]c2CCC(OC(F)(F)F)C1NO + [H]; 3.385
O-H: NNC1c2nn[nH]c2CCC(OC(F)(F)F)C1N[O] + [H]; 3.242
C-N: NNC1[CH]C(OC(F)(F)F)CCc2[nH]nnc21 + [NH]O; 3.059
N-N: [NH2] + [NH]C1c2nn[nH]c2CCC(OC(F)(F)F)C1NO; 2.873
N-O: [NH]C1C(OC(F)(F)F)CCc2[nH]nnc2C1NN + [OH]; 2.745
C-N: [NH]N + ONC1[CH]c2nn[nH]c2CCC1OC(F)(F)F; 2.701